## Electron affinities of radicals (calculated, isolated molecules, 298.15 K, machine-learned potential, ±0.4 kcal/mol)

radical: anion | electron affinity (kcal/mol)
CSS[CH]S(C)=O: CSS[CH-]S(C)=O | 57.4
[CH2]S(=O)CSSC: [CH2-]S(=O)CSSC | 48.2